Conformers, calculated (gas phase, atoms numbered as in the SMILES, hydrogens last, from a machine-learned potential, ±0.004 eV):

**CCOc1nnncc1/C=C/n1cccc1**

| conformer | shape | ΔE (eV) |
| --- | --- | --- |
| 1 | C1-C2-O3-C4 -179°; C2-O3-C4-N5 0°; C8-C9-C10-C11 -180°; C10-C11-N12-C13 0° | 0.000 |
| 2 | C1-C2-O3-C4 179°; C2-O3-C4-N5 0°; C8-C9-C10-C11 -24°; C10-C11-N12-C13 -7° | 0.057 |
| 3 | C1-C2-O3-C4 -81°; C2-O3-C4-N5 -1°; C8-C9-C10-C11 -22°; C10-C11-N12-C13 174° | 0.071 |
| 4 | C1-C2-O3-C4 80°; C2-O3-C4-N5 1°; C8-C9-C10-C11 -23°; C10-C11-N12-C13 172° | 0.071 |

**CCOc1nnnn1C(=O)N[C@H]1CS[C@@H](NNC(F)F)C1**

| conformer | shape | ΔE (eV) |
| --- | --- | --- |
| 1 | C1-C2-O3-C4 -81°; C2-O3-C4-N5 -2°; N7-N8-C9-O10 174°; N8-C9-N11-C12 179°; C9-N11-C12-C13 86° | 0.000 |
| 2 | C1-C2-O3-C4 178°; C2-O3-C4-N5 0°; N7-N8-C9-O10 178°; N8-C9-N11-C12 -177°; C9-N11-C12-C13 81° | 0.051 |
| 3 | C1-C2-O3-C4 80°; C2-O3-C4-N5 1°; N7-N8-C9-O10 -174°; N8-C9-N11-C12 -174°; C9-N11-C12-C13 81° | 0.058 |
| 4 | C1-C2-O3-C4 -179°; C2-O3-C4-N5 1°; N7-N8-C9-O10 177°; N8-C9-N11-C12 -176°; C9-N11-C12-C13 85° | 0.064 |
| 5 | C1-C2-O3-C4 -179°; C2-O3-C4-N5 -1°; N7-N8-C9-O10 -176°; N8-C9-N11-C12 -178°; C9-N11-C12-C13 83° | 0.115 |

**CCOc1nnnn1COC(F)(F)F**

| conformer | shape | ΔE (eV) |
| --- | --- | --- |
| 1 | C1-C2-O3-C4 180°; C2-O3-C4-N5 -4°; N7-N8-C9-O10 80°; N8-C9-O10-C11 80°; C9-O10-C11-F12 -68° | 0.000 |
| 2 | C1-C2-O3-C4 -80°; C2-O3-C4-N5 1°; N7-N8-C9-O10 -78°; N8-C9-O10-C11 -81°; C9-O10-C11-F12 67° | 0.010 |
| 3 | C1-C2-O3-C4 179°; C2-O3-C4-N5 0°; N7-N8-C9-O10 -102°; N8-C9-O10-C11 74°; C9-O10-C11-F12 168° | 0.021 |
| 4 | C1-C2-O3-C4 -79°; C2-O3-C4-N5 -4°; N7-N8-C9-O10 104°; N8-C9-O10-C11 -78°; C9-O10-C11-F12 -52° | 0.021 |
| 5 | C1-C2-O3-C4 -79°; C2-O3-C4-N5 -1°; N7-N8-C9-O10 -102°; N8-C9-O10-C11 75°; C9-O10-C11-F12 169° | 0.026 |

**CCOc1nnns1**

| conformer | shape | ΔE (eV) |
| --- | --- | --- |
| 1 | C1-C2-O3-C4 180°; C2-O3-C4-N5 0° | 0.000 |
| 2 | C1-C2-O3-C4 -80°; C2-O3-C4-N5 -2° | 0.012 |
| 3 | C1-C2-O3-C4 -179°; C2-O3-C4-N5 180° | 0.122 |
| 4 | C1-C2-O3-C4 -82°; C2-O3-C4-N5 176° | 0.159 |

**CCOc1noc(/C=N/[C@]23CCCC[C@H]2[C@H](NC(C)=O)C3)n1**

| conformer | shape | ΔE (eV) |
| --- | --- | --- |
| 1 | C1-C2-O3-C4 -180°; C2-O3-C4-N5 0°; O6-C7-C8-N9 1°; C8-N9-C10-C11 -8°; C15-C16-N17-C18 122°; hydrogen bond N17-H···N9 2.28 Å | 0.000 |
| 2 | C1-C2-O3-C4 -79°; C2-O3-C4-N5 -1°; O6-C7-C8-N9 0°; C8-N9-C10-C11 -103°; C15-C16-N17-C18 102° | 0.114 |
| 3 | C1-C2-O3-C4 -78°; C2-O3-C4-N5 174°; O6-C7-C8-N9 2°; C8-N9-C10-C11 -177°; C15-C16-N17-C18 -55° | 0.154 |
| 4 | C1-C2-O3-C4 179°; C2-O3-C4-N5 179°; O6-C7-C8-N9 -6°; C8-N9-C10-C11 67°; C15-C16-N17-C18 74° | 0.155 |
| 5 | C1-C2-O3-C4 78°; C2-O3-C4-N5 -174°; O6-C7-C8-N9 -175°; C8-N9-C10-C11 -77°; C15-C16-N17-C18 -170° | 0.198 |

**CCOc1noc(/C=N/[C@]23CCCC[C@@H]2[C@H](NC(C)=O)C3)n1**

| conformer | shape | ΔE (eV) |
| --- | --- | --- |
| 1 | C1-C2-O3-C4 80°; C2-O3-C4-N5 1°; O6-C7-C8-N9 179°; C8-N9-C10-C11 -25°; C15-C16-N17-C18 135°; N9 on C10 axial; C21 on C10 equatorial; C16 on C15 equatorial; hydrogen bond N17-H···N9 2.18 Å | 0.000 |
| 2 | C1-C2-O3-C4 180°; C2-O3-C4-N5 -180°; O6-C7-C8-N9 0°; C8-N9-C10-C11 -26°; C15-C16-N17-C18 134°; N9 on C10 axial; C21 on C10 equatorial; C16 on C15 equatorial; hydrogen bond N17-H···N9 2.21 Å | 0.020 |
| 3 | C1-C2-O3-C4 179°; C2-O3-C4-N5 179°; O6-C7-C8-N9 0°; C8-N9-C10-C11 -26°; C15-C16-N17-C18 137°; N9 on C10 axial; C21 on C10 equatorial; C16 on C15 equatorial; hydrogen bond N17-H···N9 2.22 Å | 0.022 |
| 4 | C1-C2-O3-C4 -79°; C2-O3-C4-N5 175°; O6-C7-C8-N9 3°; C8-N9-C10-C11 -24°; C15-C16-N17-C18 129°; N9 on C10 axial; C21 on C10 equatorial; C16 on C15 equatorial; hydrogen bond N17-H···N9 2.22 Å | 0.028 |
| 5 | C1-C2-O3-C4 -180°; C2-O3-C4-N5 0°; O6-C7-C8-N9 0°; C8-N9-C10-C11 -10°; C15-C16-N17-C18 126°; hydrogen bond N17-H···N9 2.23 Å | 0.098 |